Computed isomers (isolated molecules, 298.15 K)

**C8H5BF3N3O3 (±3 kJ/mol)**

| isomer | enthalpy above the lowest of these (kJ/mol) |
| --- | --- |
| OB(O)c1cc(C(F)(F)F)c2ncc(O)nc2n1 | 27 |
| OB(O)c1ccc2c(OC(F)(F)F)ncnc2n1 | 0 |

**C5H8O3 (±0.8 kJ/mol)**

| isomer | enthalpy above the lowest of these (kJ/mol) |
| --- | --- |
| CO/C(C)=C\C(=O)O | 22 |
| CO/C(C)=C/C(=O)O | 0 |

**C8H12FN3O2S2 (±1.1 kJ/mol)**

| isomer | enthalpy above the lowest of these (kJ/mol) |
| --- | --- |
| NC[C@H]1[C@@H](S)[C@H]1S(=O)(=O)Nc1c[nH]c(F)c1 | 24 |
| NC[C@H]1[C@H](S)[C@@H]1S(=O)(=O)Nc1c[nH]c(F)c1 | 7 |
| NC[C@H]1[C@@H](S)[C@@H]1S(=O)(=O)Nc1c[nH]c(F)c1 | 4 |
| NC[C@H]1[C@H](S)[C@H]1S(=O)(=O)Nc1c[nH]c(F)c1 | 0 |